Geometry and vibrations of COC(=O)N(COc1cc(C)cc(Cl)n1)[C@]12CCN[C@H]1SCC2, C15H20ClN3O3S (calculated, isolated molecules, Å, at the energy minimum):

Vibrational wavenumbers, cm⁻¹: 14, 17, 23, 53, 55, 77, 90, 100, 106, 122, 160, 163, 170, 196, 214, 224, 237, 244, 254, 275, 296, 325, 372, 382, 403, 425, 430, 448, 489, 522, 540, 555, 562, 615, 639, 644, 681, 715, 744, 746, 765, 791, 794, 844, 850, 862, 878, 884, 901, 910, 950, 963, 967, 996, 1002, 1012, 1015, 1032, 1052, 1065, 1068, 1076, 1096, 1132, 1156, 1163, 1180, 1189, 1194, 1204, 1220, 1227, 1247, 1256, 1274, 1279, 1288, 1298, 1314, 1324, 1332, 1358, 1365, 1387, 1401, 1418, 1430, 1445, 1464, 1470, 1482, 1490, 1494, 1494, 1496, 1502, 1504, 1512, 1525, 1536, 1604, 1657, 1767, 3002, 3046, 3056, 3064, 3067, 3088, 3106, 3113, 3114, 3127, 3136, 3138, 3143, 3145, 3150, 3178, 3193, 3210, 3216, 3544
Zero-point energy: 915 kJ/mol
Entropy at 298.15 K (vibrations below 60 cm^-1 counted as 60): 655.3 J/(mol K)
Rotational constants (GHz): 0.299, 0.132, 0.118

43
COC(=O)N(COc1cc(C)cc(Cl)n1)[C@]12CCN[C@H]1SCC2 C15H20ClN3O3S
C -1.74 -0.80 1.27
C -3.00 -3.73 3.30
H -2.03 -4.21 3.37
O -0.55 -0.31 0.88
H 1.67 4.55 1.49
H 0.69 4.07 2.90
C -1.73 -1.97 2.04
C 1.85 1.48 -2.49
C 1.44 2.18 0.42
H 0.77 1.73 -4.38
H -0.78 -2.43 2.29
C -3.99 -0.69 1.32
H 3.72 -0.64 -2.65
C 2.71 -0.24 -0.77
H -3.72 -4.44 2.89
H -3.32 -3.48 4.31
H 2.93 1.56 -2.63
C 0.59 -0.54 -2.04
H 3.48 0.47 -0.46
H -5.08 -2.19 2.38
N -2.84 -0.16 0.91
H -0.18 -0.97 -1.41
N 0.76 1.21 -0.27
H 3.86 -1.95 -1.47
Cl -5.42 0.16 0.84
H 2.30 3.34 2.61
C -4.11 -1.83 2.09
C 1.50 0.50 -1.33
C -0.59 0.88 0.07
C 3.20 -1.17 -1.86
O 0.71 2.71 1.43
H -1.04 1.68 0.64
C 1.14 0.94 -3.73
H -0.44 -0.40 -3.81
H 1.80 0.29 -4.30
C 1.40 3.74 2.15
S 1.69 -1.95 -2.50
H -1.17 0.70 -0.83
C -2.93 -2.49 2.46
H 2.39 -0.82 0.10
N 0.02 0.20 -3.14
O 2.56 2.54 0.15
H 1.48 2.47 -2.24